## Heats of reaction, computed (gas phase, 298.15 K, machine-learned potential, ±4 kJ/mol)

reaction: type; ΔH (kJ/mol)
- CN(C)c1ccccc1Cc1ccccc1 + chlorine (ClCl) ⇌ CN(C)c1ccccc1C(Cl)c1ccccc1 + hydrogen chloride (Cl): chlorination of a saturated carbon; -120.3
- CN(C)c1ccccc1Cc1ccccc1 + chlorine (ClCl) ⇌ CN(C)c1ccccc1Cc1ccc(Cl)cc1 + hydrogen chloride (Cl): chlorination of the aromatic ring; -124.6
- CN(C)c1ccccc1Cc1ccccc1 + chlorine (ClCl) ⇌ CN(C)c1cc(Cl)ccc1Cc1ccccc1 + hydrogen chloride (Cl): chlorination of the aromatic ring; -124.6
- CN(C)c1ccccc1Cc1ccccc1 + chlorine (ClCl) ⇌ CN(CCl)c1ccccc1Cc1ccccc1 + hydrogen chloride (Cl): chlorination of a saturated carbon; -145.9
- CN(C)c1ccccc1Cc1ccccc1 + nitric acid (O[N+](=O)[O-]) ⇌ CN(C)c1ccccc1Cc1ccccc1[N+](=O)[O-] + water (O): nitration of the aromatic ring with nitric acid; -129.8
- CN(C)c1ccccc1Cc1ccccc1 + methane (C) ⇌ toluene (Cc1ccccc1) + Cc1ccccc1N(C)C: exchange of groups with methane; 11.0
- CN(C)c1ccccc1Cc1ccccc1 + nitric acid (O[N+](=O)[O-]) ⇌ CN(C)c1ccc([N+](=O)[O-])cc1Cc1ccccc1 + water (O): nitration of the aromatic ring with nitric acid; -131.3